## Computed conformers (isolated molecules, atoms numbered as in the SMILES, hydrogens last, ±0.1 kcal/mol)

### Cc1cccc(C(=O)CC(N)=O)c1

conformer  shape                                                                                                           energy above the lowest (kcal/mol)
1          C5-C6-C7-O8 -16°; C6-C7-C9-C10 91°; C7-C9-C10-N11 61°; C9-C10-N11-H22 -172°                                     0.00
2          C5-C6-C7-O8 -164°; C6-C7-C9-C10 -90°; C7-C9-C10-N11 -59°; C9-C10-N11-H22 174°                                   0.02
3          C5-C6-C7-O8 163°; C6-C7-C9-C10 91°; C7-C9-C10-N11 60°; C9-C10-N11-H22 -12°                                      0.06
4          C5-C6-C7-O8 173°; C6-C7-C9-C10 -168°; C7-C9-C10-N11 -22°; C9-C10-N11-H22 176°; hydrogen bond N11-H···O8 1.93 Å  0.41

### FC(F)c1cc(S)n[nH]1

conformer  shape                                 energy above the lowest (kcal/mol)
1          F1-C2-C4-C5 -157°; C5-C6-S7-H12 180°  0.00
2          F1-C2-C4-C5 -168°; C5-C6-S7-H12 -6°   0.88

13
FC(F)c1cc(S)n[nH]1 conformer 1, 0.00 kcal/mol
F -1.33 1.18 2.23
C -0.50 1.59 1.24
F -1.19 2.53 0.53
C -0.15 0.43 0.38
C 0.93 0.23 -0.46
C 0.68 -1.04 -1.02
S 1.70 -1.87 -2.18
N -0.45 -1.58 -0.57
N -0.94 -0.65 0.28
H 0.36 2.08 1.68
H 1.75 0.89 -0.64
H 0.91 -2.94 -2.26
H -1.78 -0.84 0.79

13
FC(F)c1cc(S)n[nH]1 conformer 2, 0.88 kcal/mol
F 1.38 2.31 1.00
C 0.33 1.98 0.19
F -0.78 2.55 0.72
C 0.20 0.49 0.14
C -0.55 -0.32 -0.67
C -0.27 -1.62 -0.20
S -0.85 -3.17 -0.78
N 0.59 -1.61 0.82
N 0.85 -0.31 1.01
H 0.50 2.42 -0.79
H -1.20 -0.03 -1.48
H -1.70 -2.65 -1.67
H 1.50 -0.03 1.72

### CC(=O)NCC(=O)/C=C/C(N)=O

conformer  shape                                                                                        energy above the lowest (kcal/mol)
1          C1-C2-N4-C5 -180°; C2-N4-C5-C6 -179°; N4-C5-C6-O7 0°; C5-C6-C8-C9 180°; C8-C9-C10-N11 180°   0.00
2          C1-C2-N4-C5 -180°; C2-N4-C5-C6 -112°; N4-C5-C6-O7 -104°; C5-C6-C8-C9 6°; C8-C9-C10-N11 174°  0.45
3          C1-C2-N4-C5 180°; C2-N4-C5-C6 179°; N4-C5-C6-O7 0°; C5-C6-C8-C9 0°; C8-C9-C10-N11 -180°      0.48
4          C1-C2-N4-C5 -178°; C2-N4-C5-C6 111°; N4-C5-C6-O7 105°; C5-C6-C8-C9 -7°; C8-C9-C10-N11 -174°  0.48
5          C1-C2-N4-C5 -179°; C2-N4-C5-C6 177°; N4-C5-C6-O7 1°; C5-C6-C8-C9 1°; C8-C9-C10-N11 -27°      1.71

### CC(=O)NCC(=O)/C=C\C(N)=O

conformer  shape                                                                                                                       energy above the lowest (kcal/mol)
1          C1-C2-N4-C5 180°; C2-N4-C5-C6 178°; N4-C5-C6-O7 1°; C5-C6-C8-C9 174°; C8-C9-C10-N11 10°; hydrogen bond N11-H···O7 1.81 Å    0.00
2          C1-C2-N4-C5 -179°; C2-N4-C5-C6 -180°; N4-C5-C6-O7 1°; C5-C6-C8-C9 173°; C8-C9-C10-N11 10°; hydrogen bond N11-H···O7 1.81 Å  0.01
3          C1-C2-N4-C5 -173°; C2-N4-C5-C6 76°; N4-C5-C6-O7 167°; C5-C6-C8-C9 86°; C8-C9-C10-N11 169°                                   0.07
4          C1-C2-N4-C5 176°; C2-N4-C5-C6 99°; N4-C5-C6-O7 137°; C5-C6-C8-C9 152°; C8-C9-C10-N11 30°; hydrogen bond N11-H···O7 1.86 Å   1.24
5          C1-C2-N4-C5 178°; C2-N4-C5-C6 -162°; N4-C5-C6-O7 5°; C5-C6-C8-C9 86°; C8-C9-C10-N11 177°                                    1.43